# Tautomers, calculated (isolated molecules, 298.15 K, ±0.02 eV)

tautomer A: tautomer B, ΔH (A to B) (eV), ΔG (A to B) (eV)
- CC(=O)NC1CCN(C=O)C(=O)C1: CC(O)=NC1C=C(O)N(C=O)CC1, 1.231, 1.288
- CC(=O)NC1CCN(C=O)C(=O)C1: C=C(O)NC1C=C(O)N(C=O)CC1, 1.655, 1.731
- CC(=O)NC1CCN(C=O)C(=O)C1: CC(=O)NC1C=C(O)N(C=O)CC1, 0.587, 0.627
- CC(=O)NC1CCN(C=O)C(=O)C1: CC(O)=NC1CCN(C=O)C(=O)C1, 0.591, 0.628
- CC(=O)NC1CCN(CN)C(=O)C1: C=C(O)NC1C=C(O)N(CN)CC1, 2.038, 2.117
- CC(=O)NC1CCN(CN)C(=O)C1: CC(=O)NC1C=C(O)N(CN)CC1, 0.871, 0.915
- CC(=O)NC1CCN(CN)C(=O)C1: CC(O)=NC1C=C(O)N(CN)CC1, 1.491, 1.580
- CC(=O)NC1CCN(CO)C(=O)C1: CC(O)=NC1CCN(CO)C(=O)C1, 0.552, 0.563
- CC(=O)NC1CCN(CO)C(=O)C1: CC(O)=NC1C=C(O)N(CO)CC1, 1.624, 1.630
- CC(=O)NC1CCN(CO)C(=O)C1: C=C(O)NC1CCN(CO)C(=O)C1, 1.089, 1.121
- CC(=O)NC1CCN(CO)C(=O)C1: CC(=O)NC1C=C(O)N(CO)CC1, 0.946, 0.940
- CC(=O)NC1CCN(N(C)C)C(=O)C1: CC(O)=NC1C=C(O)N(N(C)C)CC1, 1.342, 1.399
- CC(=O)NC1CCN(N(C)C)C(=O)C1: CC(=O)NC1C=C(O)N(N(C)C)CC1, 0.792, 0.812
- CC(=O)NC1CCN(N(C)C)C(=O)C1: C=C(O)NC1CCN(N(C)C)C(=O)C1, 1.143, 1.171
- CC(=O)NC1CCN(N(C)C)C(=O)C1: C=C(O)NC1C=C(O)N(N(C)C)CC1, 1.881, 1.956